Reaction thermochemistry (calculated, isolated molecules, 298.15 K, machine-learned potential, ±4 kJ/mol):

reaction	type	reaction enthalpy (kJ/mol)
Sc1ncccc1Cc1ccccc1 + O[N+](=O)[O-] (nitric acid) → O=[N+]([O-])c1cnc(S)c(Cc2ccccc2)c1 + O (water)	nitration of the aromatic ring with nitric acid	-121
c1ccc(Cc2cccnc2C2CC2)cc1 + C (methane) → Cc1ccccc1 (toluene) + Cc1cccnc1C1CC1	exchange of groups with methane	12
Brc1cnc(-c2ccccc2)nc1 + O[N+](=O)[O-] (nitric acid) → O=[N+]([O-])c1nc(-c2ccccc2)ncc1Br + O (water)	nitration of the aromatic ring with nitric acid	-95
Brc1cncnc1 + ClCl (chlorine) → Clc1ncncc1Br + Cl (hydrogen chloride)	chlorination of the aromatic ring	-121